Tautomeric equilibria (computed, gas phase, 298.15 K, ±0.02 eV):

tautomer A	tautomer B	ΔH (A to B) (eV)	ΔG (A to B) (eV)	B at equilibrium (%)
C=C(O)C=CC(O)CC(C)=O	CC(=O)C=CC(O)CC(C)=O	-0.501	-0.580	>99
C=C(O)C=CC(O)CC(=C)O	CC(=O)C=CC(O)CC(C)=O	-0.982	-1.048	>99
CC(=O)C=CC(O)C=C(C)O	CC(=O)C=CC(O)CC(C)=O	-0.480	-0.512	>99
C=C(O)CC(O)C=CC(C)=O	CC(=O)C=CC(O)CC(C)=O	-0.575	-0.625	>99
OC(Oc1ccccc1)=c1ccc2c(c1)CCC=2	O=C(Oc1ccccc1)c1ccc2c(c1)CCC2	-1.736	-1.707	>99
O=C(Oc1ccccc1)C1C=CC2=CCCC2=C1	O=C(Oc1ccccc1)c1ccc2c(c1)CCC2	-1.293	-1.259	>99